Enthalpies of isomers (calculated, isolated molecules, 298.15 K)

C10H12ClF5O2S (±0.3 kcal/mol):

| isomer | enthalpy above the lowest of these (kcal/mol) |
| --- | --- |
| FC(F)[C@@H]1CSC[C@@]2(OC(F)(F)F)[C@H](Cl)CC[C@@H]2O1 | 3.9 |
| FC(F)[C@@H]1CSC[C@@]2(OC(F)(F)F)[C@H](CC[C@@H]2Cl)O1 | 0.0 |
| FC(F)[C@@H]1CSC[C@@]2(OC(F)(F)F)[C@@H](Cl)CC[C@H]2O1 | 2.4 |
| FC(F)[C@@H]1CSC[C@@]2(OC(F)(F)F)[C@H](Cl)CC[C@H]2O1 | 2.2 |

C9H7ClF4O (±0.7 kcal/mol):

| isomer | enthalpy above the lowest of these (kcal/mol) |
| --- | --- |
| Fc1ccc(C[C@@H](Cl)OC(F)(F)F)cc1 | 0.0 |
| F[C@@H](COC(F)(F)F)c1ccc(Cl)cc1 | 1.9 |

C16H19N2OP (±0.3 kcal/mol):

| isomer | enthalpy above the lowest of these (kcal/mol) |
| --- | --- |
| CP(C)c1cccc([C@@H](O)[C@@H]2CNc3cnccc32)c1 | 0.0 |
| CP(C)c1cccc([C@@H](O)[C@H]2CNc3cnccc32)c1 | 0.2 |